**Computed conformers (isolated molecules, atoms numbered as in the SMILES, hydrogens last, ±0.4 kJ/mol)**

C=C[C@H]1CCC[C@](C)(CO)CC1:

conformer	shape	energy above the lowest (kJ/mol)
1	C1-C2-C3-C4 116°; C6-C7-C9-O10 -177°; C7-C9-O10-H28 178°	0.00
2	C1-C2-C3-C4 116°; C6-C7-C9-O10 -58°; C7-C9-O10-H28 -179°	0.40
3	C1-C2-C3-C4 -120°; C6-C7-C9-O10 67°; C7-C9-O10-H28 -73°	1.48
4	C1-C2-C3-C4 5°; C6-C7-C9-O10 175°; C7-C9-O10-H28 -68°	1.63
5	C1-C2-C3-C4 117°; C6-C7-C9-O10 -56°; C7-C9-O10-H28 -75°	2.26

C=C[C@H]1CCC[C@@](C)(CO)CC1:

conformer	shape	energy above the lowest (kJ/mol)
1	C1-C2-C3-C4 115°; C6-C7-C9-O10 -56°; C7-C9-O10-H28 68°	0.00
2	C1-C2-C3-C4 -119°; C6-C7-C9-O10 -175°; C7-C9-O10-H28 69°	0.04
3	C1-C2-C3-C4 116°; C6-C7-C9-O10 -54°; C7-C9-O10-H28 178°	0.84
4	C1-C2-C3-C4 -118°; C6-C7-C9-O10 67°; C7-C9-O10-H28 -178°	3.22
5	C1-C2-C3-C4 -5°; C6-C7-C9-O10 65°; C7-C9-O10-H28 71°	3.62

C=C[C@H]1CCC[C@](C=C)(/N=N/c2cc(CN)nc(CN)n2)C1:

conformer	shape	energy above the lowest (kJ/mol)
1	C1-C2-C3-C4 -3°; C6-C7-C8-C9 0°; C6-C7-N10-N11 18°; N10-N11-C12-C13 -138°; C13-C14-C15-N16 -130°; C2 on C3 equatorial; C8 on C7 equatorial; N10 on C7 axial	0.00
2	C1-C2-C3-C4 120°; C6-C7-C8-C9 125°; C6-C7-N10-N11 35°; N10-N11-C12-C13 141°; C13-C14-C15-N16 -128°; C2 on C3 equatorial; C8 on C7 equatorial; N10 on C7 axial	0.49
3	C1-C2-C3-C4 -122°; C6-C7-C8-C9 -106°; C6-C7-N10-N11 20°; N10-N11-C12-C13 -37°; C13-C14-C15-N16 -16°; C2 on C3 equatorial; C8 on C7 equatorial; N10 on C7 axial	1.09
4	C1-C2-C3-C4 -122°; C6-C7-C8-C9 -106°; C6-C7-N10-N11 24°; N10-N11-C12-C13 -26°; C13-C14-C15-N16 1°; C2 on C3 equatorial; C8 on C7 equatorial; N10 on C7 axial	2.10
5	C1-C2-C3-C4 -122°; C6-C7-C8-C9 -117°; C6-C7-N10-N11 21°; N10-N11-C12-C13 134°; C13-C14-C15-N16 -13°; C2 on C3 equatorial; C8 on C7 equatorial; N10 on C7 axial	3.54

C=C[C@H]1CCC[C@@](C=C)(/N=N/c2cc(CN)nc(CN)n2)C1:

conformer	shape	energy above the lowest (kJ/mol)
1	C1-C2-C3-C4 -124°; C6-C7-C8-C9 -140°; C6-C7-N10-N11 -170°; N10-N11-C12-C13 -41°; C13-C14-C15-N16 135°; C2 on C3 equatorial; C8 on C7 axial; N10 on C7 equatorial	0.00
2	C1-C2-C3-C4 -1°; C6-C7-C8-C9 -137°; C6-C7-N10-N11 -33°; N10-N11-C12-C13 -40°; C13-C14-C15-N16 -15°; C2 on C3 equatorial; C8 on C7 axial; N10 on C7 equatorial	1.94
3	C1-C2-C3-C4 121°; C6-C7-C8-C9 13°; C6-C7-N10-N11 -4°; N10-N11-C12-C13 -34°; C13-C14-C15-N16 -121°; C2 on C3 equatorial; C8 on C7 axial; N10 on C7 equatorial	2.22
4	C1-C2-C3-C4 117°; C6-C7-C8-C9 -136°; C6-C7-N10-N11 -39°; N10-N11-C12-C13 -145°; C13-C14-C15-N16 -136°; C2 on C3 equatorial; C8 on C7 axial; N10 on C7 equatorial	3.49
5	C1-C2-C3-C4 -123°; C6-C7-C8-C9 -136°; C6-C7-N10-N11 -37°; N10-N11-C12-C13 131°; C13-C14-C15-N16 -13°; C2 on C3 equatorial; C8 on C7 axial; N10 on C7 equatorial	5.04